Computed bond lengths and angles (isolated molecules, atoms numbered as in the SMILES, hydrogens last):

C=C[C@H](OC/C=C/O)C(=C)C:

bond: length (Å)
C1=C2: 1.331
C2-C3: 1.500
C3-O4: 1.416
O4-C5: 1.424
C5-C6: 1.493
C6=C7: 1.333
C7-O8: 1.359
C3-C9: 1.516
C9=C10: 1.334
C9-C11: 1.497

angle: value (degrees)
C1-C2-C3: 125.0
C2-C3-O4: 108.6
C2-C3-C9: 110.6
O4-C3-C9: 111.5
C3-O4-C5: 113.4
O4-C5-C6: 113.0
C5-C6-C7: 121.7
C6-C7-O8: 126.6
C3-C9-C10: 120.3
C3-C9-C11: 116.4
C10-C9-C11: 123.3

C[S@](=O)/C=C/c1cccc([C@H]2CO2)c1:

bond: length (Å)
C1-S2: 1.800
S2=O3: 1.480
S2-C4: 1.773
C4=C5: 1.335
C5-C6: 1.466
C6:C7: 1.397
C7:C8: 1.389
C8:C9: 1.389
C9:C10: 1.395
C10-C11: 1.484
C11-C12: 1.467
C12-O13: 1.428
C10:C14: 1.389
C14:C6: 1.397
O13-C11: 1.428

angle: value (degrees)
C1-S2-O3: 106.7
C1-S2-C4: 95.8
O3-S2-C4: 107.5
S2-C4-C5: 118.9
C4-C5-C6: 126.1
C5-C6-C7: 118.7
C5-C6-C14: 122.5
C7-C6-C14: 118.9
C6-C7-C8: 120.6
C7-C8-C9: 120.0
C8-C9-C10: 120.0
C9-C10-C11: 119.7
C9-C10-C14: 119.7
C11-C10-C14: 120.6

C[S@](=O)/C=C/c1cccc([C@@H]2CO2)c1:

bond: length (Å)
C1-S2: 1.800
S2=O3: 1.480
S2-C4: 1.772
C4=C5: 1.335
C5-C6: 1.466
C6:C7: 1.397
C7:C8: 1.390
C8:C9: 1.388
C9:C10: 1.395
C10-C11: 1.485
C11-C12: 1.467
C12-O13: 1.428
C10:C14: 1.388
C14:C6: 1.398
O13-C11: 1.427

angle: value (degrees)
C1-S2-O3: 106.8
C1-S2-C4: 96.0
O3-S2-C4: 107.5
S2-C4-C5: 118.8
C4-C5-C6: 126.3
C5-C6-C7: 118.7
C5-C6-C14: 122.5
C7-C6-C14: 118.8
C6-C7-C8: 120.6
C7-C8-C9: 120.0
C8-C9-C10: 120.0
C9-C10-C11: 119.7
C9-C10-C14: 119.7
C11-C10-C14: 120.6

C[S@](=O)/C=C\c1cccc([C@H]2CO2)c1:

bond: length (Å)
C1-S2: 1.794
S2=O3: 1.487
S2-C4: 1.779
C4=C5: 1.340
C5-C6: 1.469
C6:C7: 1.398
C7:C8: 1.389
C8:C9: 1.390
C9:C10: 1.393
C10-C11: 1.484
C11-C12: 1.466
C12-O13: 1.427
C10:C14: 1.392
C14:C6: 1.397
O13-C11: 1.428

angle: value (degrees)
C1-S2-O3: 106.3
C1-S2-C4: 95.1
O3-S2-C4: 108.4
S2-C4-C5: 122.5
C4-C5-C6: 127.1
C5-C6-C7: 119.1
C5-C6-C14: 121.7
C7-C6-C14: 119.1
C6-C7-C8: 120.3
C7-C8-C9: 120.2
C8-C9-C10: 120.0
C9-C10-C11: 120.9
C9-C10-C14: 119.8
C11-C10-C14: 119.3

C[S@](=O)/C=C\c1cccc([C@@H]2CO2)c1:

bond: length (Å)
C1-S2: 1.794
S2=O3: 1.487
S2-C4: 1.780
C4=C5: 1.341
C5-C6: 1.468
C6:C7: 1.398
C7:C8: 1.388
C8:C9: 1.390
C9:C10: 1.393
C10-C11: 1.485
C11-C12: 1.467
C12-O13: 1.427
C10:C14: 1.392
C14:C6: 1.398
O13-C11: 1.428

angle: value (degrees)
C1-S2-O3: 106.0
C1-S2-C4: 95.3
O3-S2-C4: 108.6
S2-C4-C5: 122.7
C4-C5-C6: 127.6
C5-C6-C7: 119.0
C5-C6-C14: 122.0
C7-C6-C14: 119.0
C6-C7-C8: 120.4
C7-C8-C9: 120.3
C8-C9-C10: 119.9
C9-C10-C11: 121.0
C9-C10-C14: 119.9
C11-C10-C14: 119.1

C=NC(=O)CNC(C)=O:

bond: length (Å)
C1=N2: 1.269
N2-C3: 1.400
C3=O4: 1.205
C3-C5: 1.526
C5-N6: 1.440
N6-C7: 1.364
C7-C8: 1.503
C7=O9: 1.220

angle: value (degrees)
C1-N2-C3: 118.2
N2-C3-O4: 123.6
N2-C3-C5: 113.7
O4-C3-C5: 122.6
C3-C5-N6: 110.6
C5-N6-C7: 116.9
N6-C7-C8: 116.4
N6-C7-O9: 120.7
C8-C7-O9: 122.8